**Calculated geometry (gas phase, Å, at the energy minimum)**

17
C4H8BNO3
O -2.129 1.772 -0.227
C 1.408 -2.241 -0.836
O 1.553 -3.437 -1.560
H -1.094 -0.040 -1.066
C 0.398 0.075 0.523
O -1.546 3.219 1.503
H 0.526 1.484 2.017
H 1.040 -3.316 -2.364
C -0.054 1.180 1.149
B -1.283 2.082 0.792
H 2.282 -1.599 -0.987
H 1.281 -0.416 0.915
H -0.918 3.392 2.203
H -2.826 2.426 -0.315
N 0.223 -1.551 -1.294
H 1.345 -2.512 0.220
C -0.207 -0.520 -0.671
SMILES: OC/N=C\C=C/B(O)O

17
C5H6F3NO2
C -1.730 -2.197 1.261
C 0.587 1.615 -0.457
H 0.679 2.664 -0.695
F 3.189 2.468 -0.691
N -1.691 -0.782 0.962
C -0.627 -0.340 0.417
H -1.330 1.718 0.325
F 3.646 0.572 -1.606
H 0.213 -0.994 0.172
C -0.496 1.072 0.097
F 2.301 1.951 -2.571
O 1.685 0.830 -0.751
C 2.693 1.454 -1.399
H -1.682 -2.300 2.349
O -2.903 -2.770 0.748
H -0.899 -2.748 0.812
H -3.634 -2.214 1.027
SMILES: OC/N=C/C=C\OC(F)(F)F

17
C5H6F3NO2
H 4.309 -0.081 -0.826
F -3.930 0.389 -0.502
H 2.449 -1.405 0.688
H 2.348 -1.613 -1.077
H -2.105 -1.010 0.579
N 2.134 0.355 -0.440
F -3.520 2.416 0.101
O 4.110 -0.867 -0.311
C 2.711 -0.961 -0.274
H 0.496 1.526 -0.399
F -3.557 0.832 1.561
C 0.883 0.524 -0.252
C -0.083 -0.501 0.135
C -1.385 -0.257 0.299
O -1.884 1.013 0.107
H 0.239 -1.518 0.295
C -3.213 1.157 0.317
SMILES: OC/N=C\C=C/OC(F)(F)F